Calculated reaction enthalpies from bond strengths (isolated molecules, 298.15 K, bond dissociation enthalpies in kcal/mol, ±0.6 kcal/mol):

CC(=O)OC1COC(C(C)(C)C)C1 + methane, C -> CC1COC(C(C)(C)C)C1 + acetic acid, CC(=O)O
Broken: C-O in CC(=O)OC1COC(C(C)(C)C)C1 88.8, C-H in methane, C 104.7
Formed: C-C in CC1COC(C(C)(C)C)C1 88.0, O-H in acetic acid, CC(=O)O 109.3
ΔH = 193.5 - 197.3 = -3.8 kcal/mol

CC(C)(C)CC(O)CN + hydrogen peroxide, OO -> water, O + CC(C)(C)CC(O)(O)CN
Broken: H-C in CC(C)(C)CC(O)CN 91.8, O-O in hydrogen peroxide, OO 50.1
Formed: H-O in water, O 118.6, C-O in CC(C)(C)CC(O)(O)CN 96.5
ΔH = 141.9 - 215.1 = -73.2 kcal/mol